Calculated conformers (gas phase, atoms numbered as in the SMILES, hydrogens last, ±0.4 kJ/mol)

NCCNC(=O)CC(F)(F)F:

conformer: shape | ΔE (kJ/mol)
- 1: H12-N1-C2-C3 -75°; N1-C2-C3-N4 -56°; C2-C3-N4-C5 -139°; C3-N4-C5-O6 -4°; N4-C5-C7-C8 -51° | 0.0
- 2: H12-N1-C2-C3 -169°; N1-C2-C3-N4 54°; C2-C3-N4-C5 158°; C3-N4-C5-O6 -5°; N4-C5-C7-C8 -59° | 0.0
- 3: H12-N1-C2-C3 -56°; N1-C2-C3-N4 -59°; C2-C3-N4-C5 -77°; C3-N4-C5-O6 -6°; N4-C5-C7-C8 -52° | 6.1
- 4: H12-N1-C2-C3 -71°; N1-C2-C3-N4 177°; C2-C3-N4-C5 -81°; C3-N4-C5-O6 -5°; N4-C5-C7-C8 -58° | 6.7

OB(O)N1CCCNC1:

- 1: H10-O1-B2-O3 -179°; O1-B2-O3-H11 1°; O1-B2-N4-C5 179°; B2 on N4 equatorial | 0.0
- 2: H10-O1-B2-O3 2°; O1-B2-O3-H11 -172°; O1-B2-N4-C5 11°; B2 on N4 axial | 6.2
- 3: H10-O1-B2-O3 179°; O1-B2-O3-H11 -1°; O1-B2-N4-C5 2°; B2 on N4 equatorial | 6.8
- 4: H10-O1-B2-O3 -2°; O1-B2-O3-H11 176°; O1-B2-N4-C5 2° | 21.8

C1=C[C@H](C2CC2)CO1:

- 1: C2-C3-C4-C5 159° | 0.0
- 2: C2-C3-C4-C5 -40° | 0.9
- 3: C2-C3-C4-C5 -82° | 3.8

C[S@](=O)C1=C[C@H](C2CCC2)C1:

- 1: C1-S2-C4-C5 121°; C5-C6-C7-C8 60° | 0.0
- 2: C1-S2-C4-C5 121°; C5-C6-C7-C8 78° | 0.3
- 3: C1-S2-C4-C5 120°; C5-C6-C7-C8 -53° | 0.9
- 4: C1-S2-C4-C5 -18°; C5-C6-C7-C8 76° | 5.6
- 5: C1-S2-C4-C5 -21°; C5-C6-C7-C8 -159° | 6.9